**Geometry, calculated (gas phase, Å, at the energy minimum)**

31
C8H12N4O6S
H 1.751 2.681 0.599
H -3.716 -0.789 -2.944
O -1.161 -0.633 -0.681
O 0.799 2.771 0.471
O 5.445 -1.811 2.339
H 1.660 -2.121 0.694
H -1.340 0.054 1.253
H -5.031 -0.899 -1.740
S -3.427 0.626 -1.087
C -1.629 0.570 -1.261
N 0.570 0.406 0.477
H 1.581 -1.412 2.311
C 3.526 -1.597 1.521
C 2.076 -1.350 1.343
C 0.408 1.659 -0.273
O 2.786 0.770 0.485
O -3.891 1.757 -1.835
H -1.598 2.073 0.296
H -3.465 -1.700 -1.413
H -0.349 -1.394 0.997
H -1.171 2.672 -1.297
N 4.158 -1.524 2.650
C -3.954 -0.854 -1.886
H 1.022 1.571 -1.174
N 5.523 -2.063 0.971
C -1.058 1.831 -0.619
C -0.603 -0.418 0.604
O -3.719 0.511 0.314
H -1.416 0.523 -2.329
N 4.375 -1.935 0.486
C 1.850 0.025 0.726
SMILES: CS(=O)(=O)[C@H]1C[C@@H](O)N(C(=O)Cc2nnon2)CO1

25
C8H12N2O3
H 1.327 -0.567 0.199
C -0.014 1.553 1.559
C -1.095 0.784 -0.467
H -0.829 0.797 -2.581
H 0.357 -4.216 0.187
O -1.629 3.087 -1.101
H 1.205 -3.475 1.565
H 0.986 2.091 -1.785
H -1.372 -0.036 1.494
C -0.260 0.473 -1.707
C -1.167 2.297 -0.315
H 1.670 0.733 -2.331
H -0.375 3.588 1.145
C 0.862 -3.324 0.541
N -0.533 2.634 0.864
H -2.099 0.400 -0.634
O 0.681 1.631 2.539
C 0.505 -0.809 0.876
N 1.061 1.096 -1.610
C -0.076 -2.147 0.493
H 0.950 -0.890 1.871
H -0.133 -0.607 -1.782
O -1.238 -2.266 0.164
H 1.745 -3.126 -0.066
C -0.530 0.298 0.881
SMILES: CC(=O)C[C@H]1C(=O)NC(=O)[C@H]1CN

25
C8H12N2O3
O 1.695 1.589 0.184
H -3.522 -0.762 0.456
H -3.486 -1.749 -0.830
H 3.405 0.195 -2.077
H -2.825 0.653 -1.288
C 2.110 0.620 -0.414
C 0.016 -0.618 0.297
N -2.903 -1.201 -0.214
C -1.582 0.938 1.198
H 1.077 -0.837 -1.573
C 0.291 -0.308 1.757
H -0.600 1.242 -0.634
H -0.444 -1.609 0.292
C -2.187 -0.172 -0.965
H 3.878 1.607 -1.090
N -0.724 0.524 2.195
H 4.123 -0.047 -0.492
H 1.926 -1.480 -0.189
C 3.464 0.604 -1.069
O -2.576 1.603 1.365
O 1.191 -0.730 2.437
H -0.808 0.826 3.152
C -1.055 0.394 -0.121
C 1.295 -0.652 -0.518
H -1.761 -0.631 -1.859
SMILES: CC(=O)C[C@H]1C(=O)NC(=O)[C@@H]1CN

24
C11H11NO
C -1.155 -0.748 -1.110
C -0.452 -1.803 -0.306
C 3.070 -0.803 0.063
H -2.464 -0.830 -2.546
H 5.001 0.120 -0.087
H 1.163 -2.610 0.713
H -4.803 0.978 1.151
C 0.776 -1.727 0.218
C 1.274 0.747 0.239
H -3.853 2.446 0.913
C 2.222 1.762 0.173
C 1.694 -0.582 0.166
H -1.022 -2.717 -0.194
C 3.934 0.280 0.003
H 0.232 0.995 0.380
O -1.833 -1.439 -2.155
C -2.093 0.021 -0.279
H 3.460 -1.811 0.020
H -0.420 -0.060 -1.536
C -3.805 1.404 1.226
C -2.867 0.654 0.398
H -3.501 1.374 2.270
N 3.534 1.554 0.051
H 1.908 2.796 0.229
SMILES: CC#C[C@H](O)/C=C\c1ccncc1

22
C7H12O2S
H -3.506 -1.801 -2.719
H -1.914 1.153 0.354
H -1.692 -2.092 -2.505
H 3.278 -0.576 0.951
H -3.610 -0.742 -0.537
C -1.063 0.567 -0.021
H -1.682 -1.223 0.991
C -1.468 -0.912 -0.033
H 4.602 0.428 1.616
H 3.964 0.774 -0.015
O -0.712 1.007 -1.318
S 2.524 1.535 1.736
H -0.038 0.512 1.940
H -0.621 -1.495 -0.398
O 2.063 0.891 2.988
H -1.381 0.677 -1.924
H 1.472 1.622 -0.490
C 3.718 0.418 0.984
C 0.091 0.790 0.898
C -2.665 -1.126 -0.906
C 1.260 1.291 0.517
C -2.619 -1.697 -2.110
SMILES: C=CC[C@H](O)/C=C/[S@](C)=O